## Conformers (computed, gas phase, atoms numbered as in the SMILES, hydrogens last, ±0.4 kJ/mol)

### COc1nnn(CO)n1

| conformer | shape | ΔE (kJ/mol) |
| --- | --- | --- |
| 1 | C1-O2-C3-N4 0°; N5-N6-C7-O8 106°; N6-C7-O8-H15 68° | 0.0 |
| 2 | C1-O2-C3-N4 -179°; N5-N6-C7-O8 105°; N6-C7-O8-H15 69° | 2.4 |
| 3 | C1-O2-C3-N4 179°; N5-N6-C7-O8 -90°; N6-C7-O8-H15 70° | 2.5 |
| 4 | C1-O2-C3-N4 -1°; N5-N6-C7-O8 87°; N6-C7-O8-H15 -71° | 2.5 |

### COc1nnn(P(C)C)n1

| conformer | shape | ΔE (kJ/mol) |
| --- | --- | --- |
| 1 | C1-O2-C3-N4 0°; N5-N6-P7-C8 -130° | 0.0 |
| 2 | C1-O2-C3-N4 180°; N5-N6-P7-C8 -129° | 1.1 |
| 3 | C1-O2-C3-N4 -180°; N5-N6-P7-C8 50° | 3.2 |
| 4 | C1-O2-C3-N4 1°; N5-N6-P7-C8 -51° | 4.4 |

### COc1nnnc(B(O)O)c1NO

| conformer | shape | ΔE (kJ/mol) |
| --- | --- | --- |
| 1 | C1-O2-C3-N4 0°; N6-C7-B8-O9 -180°; C7-B8-O9-H17 -179°; C7-B8-O10-H18 0°; C7-C11-N12-O13 132°; hydrogen bond O10-H···N6 2.21 Å; hydrogen bond N12-H···O9 2.08 Å | 0.0 |
| 2 | C1-O2-C3-N4 1°; N6-C7-B8-O9 -18°; C7-B8-O9-H17 3°; C7-B8-O10-H18 -7°; C7-C11-N12-O13 -66° | 17.0 |
| 3 | C1-O2-C3-N4 -1°; N6-C7-B8-O9 1°; C7-B8-O9-H17 0°; C7-B8-O10-H18 179°; C7-C11-N12-O13 -141°; hydrogen bond O9-H···N6 2.19 Å; hydrogen bond N12-H···O10 2.04 Å | 19.6 |